# Conformers, calculated (gas phase, atoms numbered as in the SMILES, hydrogens last, ±0.4 kJ/mol)

## CC(=O)c1cc([N+](=O)[O-])nc(S(C)(=O)=O)n1

{"conformer": "1", "shape": "C1-C2-C4-C5 -180°; C5-C6-N7-O8 0°; N10-C11-S12-C13 0°", "energy_above_the_lowest_kj_per_mol": 0.0}
{"conformer": "2", "shape": "C1-C2-C4-C5 180°; C5-C6-N7-O8 -180°; N10-C11-S12-C13 -180°", "energy_above_the_lowest_kj_per_mol": 8.7}
{"conformer": "3", "shape": "C1-C2-C4-C5 0°; C5-C6-N7-O8 0°; N10-C11-S12-C13 -178°", "energy_above_the_lowest_kj_per_mol": 23.6}
{"conformer": "4", "shape": "C1-C2-C4-C5 -14°; C5-C6-N7-O8 180°; N10-C11-S12-C13 1°", "energy_above_the_lowest_kj_per_mol": 26.8}

## C=CCN(C)/C=C\c1ccc([N+](=O)[O-])cc1

{"conformer": "1", "shape": "C1-C2-C3-N4 121°; C2-C3-N4-C5 -72°; C3-N4-C6-C7 -51°; C6-C7-C8-C9 158°; C10-C11-N12-O13 1°", "energy_above_the_lowest_kj_per_mol": 0.0}
{"conformer": "2", "shape": "C1-C2-C3-N4 116°; C2-C3-N4-C5 -76°; C3-N4-C6-C7 -158°; C6-C7-C8-C9 -147°; C10-C11-N12-O13 -179°", "energy_above_the_lowest_kj_per_mol": 1.4}
{"conformer": "3", "shape": "C1-C2-C3-N4 -120°; C2-C3-N4-C5 65°; C3-N4-C6-C7 -51°; C6-C7-C8-C9 158°; C10-C11-N12-O13 2°", "energy_above_the_lowest_kj_per_mol": 2.3}